Computed electron affinities of radicals (isolated molecules, 298.15 K, from a machine-learned potential, ±0.4 kcal/mol)

radical	anion	electron affinity (kcal/mol)
[C]#CCSCCl	[C-]#CCSCCl	79.6